Conformers (calculated, isolated molecules, atoms numbered as in the SMILES, hydrogens last, ±0.1 kcal/mol)

CC(=O)C[C@@H]1CCC=C1F:

conformer: shape, relative energy (kcal/mol)
1: C1-C2-C4-C5 177°; C2-C4-C5-C6 -70°, 0.00
2: C1-C2-C4-C5 180°; C2-C4-C5-C6 -74°, 0.32
3: C1-C2-C4-C5 101°; C2-C4-C5-C6 60°, 0.88
4: C1-C2-C4-C5 -135°; C2-C4-C5-C6 -170°, 1.07
5: C1-C2-C4-C5 -83°; C2-C4-C5-C6 -64°, 1.36

CC(=O)Nc1cccc(NC(=O)CCN)c1:

1: C1-C2-N4-C5 179°; C2-N4-C5-C6 0°; C8-C9-N10-C11 179°; C9-N10-C11-O12 0°; N10-C11-C13-C14 -40°; hydrogen bond N10-H···N15 1.98 Å, 0.00
2: C1-C2-N4-C5 -180°; C2-N4-C5-C6 0°; C8-C9-N10-C11 -178°; C9-N10-C11-O12 1°; N10-C11-C13-C14 38°; hydrogen bond N10-H···N15 1.98 Å, 0.11
3: C1-C2-N4-C5 0°; C2-N4-C5-C6 141°; C8-C9-N10-C11 -170°; C9-N10-C11-O12 -2°; N10-C11-C13-C14 -40°; hydrogen bond N10-H···N15 1.98 Å, 2.31
4: C1-C2-N4-C5 176°; C2-N4-C5-C6 -176°; C8-C9-N10-C11 -4°; C9-N10-C11-O12 2°; N10-C11-C13-C14 -172°, 2.79
5: C1-C2-N4-C5 -177°; C2-N4-C5-C6 -2°; C8-C9-N10-C11 -179°; C9-N10-C11-O12 -1°; N10-C11-C13-C14 161°, 2.85

Nc1ccc(/C=N/COC(F)(F)F)cc1:

1: H16-N1-C2-C3 157°; C4-C5-C6-N7 0°; C6-N7-C8-O9 -2°; N7-C8-O9-C10 104°; C8-O9-C10-F11 -174°, 0.00
2: H16-N1-C2-C3 25°; C4-C5-C6-N7 0°; C6-N7-C8-O9 2°; N7-C8-O9-C10 -162°; C8-O9-C10-F11 65°, 0.41
3: H16-N1-C2-C3 -25°; C4-C5-C6-N7 179°; C6-N7-C8-O9 130°; N7-C8-O9-C10 -92°; C8-O9-C10-F11 -67°, 1.97
4: H16-N1-C2-C3 25°; C4-C5-C6-N7 0°; C6-N7-C8-O9 131°; N7-C8-O9-C10 -83°; C8-O9-C10-F11 -60°, 2.01
5: H16-N1-C2-C3 -158°; C4-C5-C6-N7 2°; C6-N7-C8-O9 -180°; N7-C8-O9-C10 -68°; C8-O9-C10-F11 81°, 3.58

Nc1ccc(/C=N\COC(F)(F)F)cc1:

1: H16-N1-C2-C3 -159°; C4-C5-C6-N7 154°; C6-N7-C8-O9 -159°; N7-C8-O9-C10 92°; C8-O9-C10-F11 -175°, 0.00
2: H16-N1-C2-C3 -25°; C4-C5-C6-N7 157°; C6-N7-C8-O9 -162°; N7-C8-O9-C10 93°; C8-O9-C10-F11 -175°, 0.01
3: H16-N1-C2-C3 -158°; C4-C5-C6-N7 -153°; C6-N7-C8-O9 158°; N7-C8-O9-C10 -93°; C8-O9-C10-F11 174°, 0.05
4: H16-N1-C2-C3 159°; C4-C5-C6-N7 21°; C6-N7-C8-O9 163°; N7-C8-O9-C10 -174°; C8-O9-C10-F11 63°, 0.07
5: H16-N1-C2-C3 -25°; C4-C5-C6-N7 160°; C6-N7-C8-O9 -160°; N7-C8-O9-C10 -93°; C8-O9-C10-F11 55°, 0.17

CSN1CCN(CN)CC1:

1: C1-S2-N3-C4 -67°; C5-N6-C7-N8 171°; N6-C7-N8-H20 -71°; S2 on N3 equatorial; C7 on N6 equatorial, 0.00
2: C1-S2-N3-C4 108°; C5-N6-C7-N8 -64°; N6-C7-N8-H20 -61°; S2 on N3 equatorial; C7 on N6 equatorial, 1.13
3: C1-S2-N3-C4 113°; C5-N6-C7-N8 66°; N6-C7-N8-H20 -171°; S2 on N3 equatorial; C7 on N6 equatorial, 1.20
4: C1-S2-N3-C4 -119°; C5-N6-C7-N8 69°; N6-C7-N8-H20 49°; S2 on N3 axial; C7 on N6 equatorial, 1.61
5: C1-S2-N3-C4 121°; C5-N6-C7-N8 -64°; N6-C7-N8-H20 -151°; S2 on N3 equatorial; C7 on N6 equatorial, 2.17

c1ccc([C@@H]2CCCCN2)cc1:

1: C3-C4-C5-C6 73°; C4 on C5 equatorial, 0.00
2: C3-C4-C5-C6 55°; C4 on C5 equatorial, 2.62
3: C3-C4-C5-C6 -92°, 6.90
4: C3-C4-C5-C6 124°, 7.31